Enthalpies of isomers (calculated, gas phase, 298.15 K)

C8H6BN7O2S (±0.3 kcal/mol)

isomer: ΔH relative to the lowest isomer listed (kcal/mol)
OB(O)c1nsnc1/C=N/c1cc2n[nH]nc2cn1: 0.0
OB(O)c1nsnc1/C=N\c1cc2n[nH]nc2cn1: 3.9

C3H4Cl2O (±0.3 kcal/mol)

O=C(Cl)CCCl: 0.0
CC(=O)C(Cl)Cl: 9.6
O=C(CCl)CCl: 11.0
Cl/C=C\OCCl: 30.9
ClC[C@@H]1O[C@@H]1Cl: 32.8
ClC(Cl)[C@@H]1CO1: 36.5

C13H10ClN3S (±0.8 kcal/mol)

Clc1ccnn1CSc1cccc2ncccc12: 0.0
CNc1nccc(SC#Cc2ccccc2Cl)n1: 20.7

C5H10N2 (±0.3 kcal/mol)

CC[C@@H](N)CC#N: 0.0
C=CN1CCNC1: 24.8
N/C=C(\N)C1CC1: 26.7
C=C/C=N/N(C)C: 43.3
C=CCC/N=N/C: 43.7

C10H15BO2 (±0.2 kcal/mol)

OB(O)[C@H]1C=C[C@H](C2CCC2)C=C1: 0.0
OB(O)[C@H]1C=C[C@@H](C2CCC2)C=C1: 0.1

C6H7F3O4 (±0.6 kcal/mol)

CC(=O)[C@@H](O)C(=O)OCC(F)(F)F: 0.0
CC(=O)COC(=O)[C@@H](O)C(F)(F)F: 0.8